**Proton affinities (computed, isolated molecules, 298.15 K, machine-learned potential, ±2 kJ/mol)**

**C=C(C)CC(CN)CCO**

{"ion_formed": "C=C(C)CC(C[NH3+])CCO", "atom": "N", "proton_affinity_kj_per_mol": 985.3}

**C=CC(CN)CS(C)(=O)=O**

{"ion_formed": "C=CC(C[NH3+])CS(C)(=O)=O", "atom": "N", "proton_affinity_kj_per_mol": 967.7}

**C=CC(CN)Cc1ccc([N+](=O)[O-])cc1**

{"ion_formed": "C=CC(C[NH3+])Cc1ccc([N+](=O)[O-])cc1", "atom": "N", "proton_affinity_kj_per_mol": 920.6}

**C=CCC(C)CN**

{"ion_formed": "C=CCC(C)C[NH3+]", "atom": "N", "proton_affinity_kj_per_mol": 942.9}

**C=CCC(CN)CCC**

{"ion_formed": "C=CCC(C[NH3+])CCC", "atom": "N", "proton_affinity_kj_per_mol": 949.3}

**C=CCC(CN)COC(C)=O**

{"ion_formed": "C=CCC(C[NH3+])COC(C)=O", "atom": "N", "proton_affinity_kj_per_mol": 970.0}

**C=CCC(CN)Cc1ccc(C)cc1**

{"ion_formed": "C=CCC(C[NH3+])Cc1ccc(C)cc1", "atom": "N", "proton_affinity_kj_per_mol": 971.9}

**C=CCC(CN)NC(C)=O**

{"ion_formed": "C=CCC(C[NH3+])NC(C)=O", "atom": "N", "proton_affinity_kj_per_mol": 980.0}

**C=CCC(CN)OC**

{"ion_formed": "C=CCC(C[NH3+])OC", "atom": "N", "proton_affinity_kj_per_mol": 956.7}

**C=CCCC(CN)CN**

{"ion_formed": "C=CCCC(CN)C[NH3+]", "atom": "N", "proton_affinity_kj_per_mol": 987.2}

**C=CCCC(F)CN**

{"ion_formed": "C=CCCC(F)C[NH3+]", "atom": "N", "proton_affinity_kj_per_mol": 927.3}

**CC#CC(C)CN**

{"ion_formed": "CC#CC(C)C[NH3+]", "atom": "N", "proton_affinity_kj_per_mol": 935.4}